Calculated positions (Å), a relaxed molecule. Atoms in the order of the SMILES, hydrogens last

atom  x (Å)   y (Å)   z (Å)
O1    1.516   0.963   0.055
C2    0.441   0.712   -0.408
O3    -0.131  1.328   -1.463
C4    0.684   2.269   -2.100
F5    1.521   1.629   -2.966
O6    -0.417  -0.206  0.024
C7    0.051   -0.964  1.161
Si8   -1.305  -2.187  1.620
H9    1.289   2.810   -1.379
H10   0.017   2.905   -2.671
H11   0.981   -1.469  0.899
H12   0.276   -0.283  1.982
H13   -0.818  -2.968  2.772
H14   -2.530  -1.456  1.992
H15   -1.576  -3.082  0.482

Bonds of each atom but hydrogen, with their lengths:
O1: C2 1.197
C2: O1 1.197, O3 1.349, O6 1.329
O3: C2 1.349, C4 1.398
C4: O3 1.398, F5 1.364, H9 1.086, H10 1.084
F5: C4 1.364
O6: C2 1.329, C7 1.444
C7: O6 1.444, Si8 1.883, H11 1.090, H12 1.090
Si8: C7 1.883, H13 1.475, H14 1.474, H15 1.473

Double bond: O1=C2

SMILES: O=C(OCF)OC[SiH3]